Conformers, computed (gas phase, atoms numbered as in the SMILES, hydrogens last, ±0.1 kcal/mol):

**[N-]=[N+]=N[C@@H]1CCC[C@H](Cc2ccccc2)C1**

| conformer | shape | ΔE (kcal/mol) |
| --- | --- | --- |
| 1 | N2-N3-C4-C5 -173°; C7-C8-C9-C10 177°; C8-C9-C10-C11 103°; N3 on C4 equatorial; C9 on C8 equatorial | 0.00 |
| 2 | N2-N3-C4-C5 64°; C7-C8-C9-C10 174°; C8-C9-C10-C11 105°; N3 on C4 equatorial; C9 on C8 equatorial | 0.02 |
| 3 | N2-N3-C4-C5 63°; C7-C8-C9-C10 62°; C8-C9-C10-C11 -106°; N3 on C4 equatorial; C9 on C8 equatorial | 0.06 |
| 4 | N2-N3-C4-C5 -173°; C7-C8-C9-C10 62°; C8-C9-C10-C11 75°; N3 on C4 equatorial; C9 on C8 equatorial | 0.08 |
| 5 | N2-N3-C4-C5 62°; C7-C8-C9-C10 -63°; C8-C9-C10-C11 89°; N3 on C4 equatorial; C9 on C8 equatorial | 0.57 |

**C#C[C@@H]1C[C@@H](C#N)CC[C@@H]1NC(C)=O**

| conformer | shape | ΔE (kcal/mol) |
| --- | --- | --- |
| 1 | C9-C10-N11-C12 160°; C10-N11-C12-C13 173°; C2 on C3 axial; C6 on C5 equatorial; N11 on C10 equatorial | 0.00 |
| 2 | C9-C10-N11-C12 83°; C10-N11-C12-C13 -174°; C2 on C3 axial; C6 on C5 equatorial; N11 on C10 equatorial | 0.17 |
| 3 | C9-C10-N11-C12 73°; C10-N11-C12-C13 171°; C2 on C3 equatorial; C6 on C5 axial; N11 on C10 axial | 1.95 |
| 4 | C9-C10-N11-C12 85°; C10-N11-C12-C13 14°; C2 on C3 axial; C6 on C5 equatorial; N11 on C10 equatorial | 3.74 |
| 5 | C9-C10-N11-C12 136°; C10-N11-C12-C13 -10°; C2 on C3 equatorial; C6 on C5 axial; N11 on C10 axial | 4.93 |